## Bond lengths and angles (computed, gas phase, atoms numbered as in the SMILES, hydrogens last)

### C(=N\c1nn[nH]n1)/c1nccc2nccnc12

bond,length (Å)
C1=N2,1.279
N2-C3,1.386
C3:N4,1.361
N4:N5,1.304
N5:N6,1.321
N6:N7,1.320
C1-C8,1.476
C8:N9,1.318
N9:C10,1.352
C10:C11,1.373
C11:C12,1.407
C12:N13,1.366
N13:C14,1.308
C14:C15,1.422
C15:N16,1.308
N16:C17,1.363
N7:C3,1.329
C17:C8,1.428
C17:C12,1.410

angle,value (degrees)
N2-C1-C8,120.4
C1-N2-C3,116.4
N2-C3-N4,126.9
N2-C3-N7,120.9
N4-C3-N7,112.2
C3-N4-N5,106.3
N4-N5-N6,105.5
N5-N6-N7,115.2
N6-N7-C3,100.7
C1-C8-N9,119.0
C1-C8-C17,118.8
N9-C8-C17,122.2
C8-N9-C10,118.6
N9-C10-C11,124.3

### C(=N\c1nnc[nH]1)/c1cccc2ccccc12

bond,length (Å)
C1=N2,1.285
N2-C3,1.388
C3:N4,1.311
N4:N5,1.380
N5:C6,1.307
C6:N7,1.359
C1-C8,1.460
C8:C9,1.383
C9:C10,1.406
C10:C11,1.368
C11:C12,1.418
C12:C13,1.415
C13:C14,1.370
C14:C15,1.408
C15:C16,1.374
C16:C17,1.418
N7:C3,1.361
C17:C8,1.436
C17:C12,1.423

angle,value (degrees)
N2-C1-C8,125.9
C1-N2-C3,115.8
N2-C3-N4,130.2
N2-C3-N7,119.7
N4-C3-N7,110.1
C3-N4-N5,107.3
N4-N5-C6,107.2
N5-C6-N7,110.4
C6-N7-C3,104.9
C1-C8-C9,114.3
C1-C8-C17,126.3
C9-C8-C17,119.3
C8-C9-C10,122.1
C9-C10-C11,119.4